## Isomers (calculated, gas phase, 298.15 K)

### C9H17NO (±0.009 eV)

{"isomer": "C/N=C(/CC(C)=O)CC(C)C", "delta_h_relative_to_the_lowest_isomer_listed_ev": 0.000}
{"isomer": "C/N=C(\\CC(C)=O)CC(C)C", "delta_h_relative_to_the_lowest_isomer_listed_ev": 0.045}

### C7H14N2O2 (±0.009 eV)

{"isomer": "CO/C(CC(C)=O)=N/CCN", "delta_h_relative_to_the_lowest_isomer_listed_ev": 0.000}
{"isomer": "CO/C(CC(C)=O)=N\\CCN", "delta_h_relative_to_the_lowest_isomer_listed_ev": 0.206}

### C9H14S (±0.009 eV)

{"isomer": "C=CC[C@@H](C=C)S/C=C/C", "delta_h_relative_to_the_lowest_isomer_listed_ev": 0.000}
{"isomer": "C=CC[C@@H](C=C)S/C=C\\C", "delta_h_relative_to_the_lowest_isomer_listed_ev": 0.016}

### C15H14N4OS2 (±0.04 eV)

{"isomer": "COc1cnc2nc(N[C@@H]3CCc4ncsc4S3)ccc2c1", "delta_h_relative_to_the_lowest_isomer_listed_ev": 0.000}
{"isomer": "C=Cc1c(C[C@@H](S)c2nnon2)nc(SC)c2ccccc12", "delta_h_relative_to_the_lowest_isomer_listed_ev": 2.536}

### C12H9BrN4O3 (±0.013 eV)

{"isomer": "C=Cc1ccc(/C=N/O)c(C(=O)c2nn[nH]c2Br)c1O", "delta_h_relative_to_the_lowest_isomer_listed_ev": 0.000}
{"isomer": "C=Cc1ccc(/C=N\\O)c(C(=O)c2nn[nH]c2Br)c1O", "delta_h_relative_to_the_lowest_isomer_listed_ev": 0.032}

### C6H9BrO2 (±0.008 eV)

{"isomer": "O=C[C@@H](/C=C\\Br)CCO", "delta_h_relative_to_the_lowest_isomer_listed_ev": 0.000}
{"isomer": "O=C[C@@H](/C=C/Br)CCO", "delta_h_relative_to_the_lowest_isomer_listed_ev": 0.075}

### C13H28N2O2P2 (±0.013 eV)

{"isomer": "CCO[C@@]1(C)C[C@](N)(NC(=O)CP(C)C)[C@@H]1P(C)C", "delta_h_relative_to_the_lowest_isomer_listed_ev": 0.000}
{"isomer": "CCO[C@@]1(C)C[C@@](N)(NC(=O)CP(C)C)[C@H]1P(C)C", "delta_h_relative_to_the_lowest_isomer_listed_ev": 0.003}
{"isomer": "CCO[C@@]1(C)C[C@](N)(NC(=O)CP(C)C)[C@H]1P(C)C", "delta_h_relative_to_the_lowest_isomer_listed_ev": 0.027}
{"isomer": "CCO[C@@]1(C)C[C@@](N)(NC(=O)CP(C)C)[C@@H]1P(C)C", "delta_h_relative_to_the_lowest_isomer_listed_ev": 0.031}

### C8H15NO (±0.009 eV)

{"isomer": "C[C@@H]1NCC[C@@H]2CCO[C@@H]21", "delta_h_relative_to_the_lowest_isomer_listed_ev": 0.000}
{"isomer": "C[C@@H]1NCC[C@@H]2CCO[C@H]21", "delta_h_relative_to_the_lowest_isomer_listed_ev": 0.079}
{"isomer": "C[C@@H]1NCC[C@H]2CCO[C@H]21", "delta_h_relative_to_the_lowest_isomer_listed_ev": 0.161}
{"isomer": "C[C@@H]1NCC[C@H]2CCO[C@@H]21", "delta_h_relative_to_the_lowest_isomer_listed_ev": 0.193}